Calculated conformers (isolated molecules, atoms numbered as in the SMILES, hydrogens last, ±0.1 kcal/mol)

**Cc1ccc(C2=C[C@@H]2c2ccc(F)cc2)cc1**

conformer  shape                                energy above the lowest (kcal/mol)
1          C4-C5-C6-C7 171°; C7-C8-C9-C10 146°  0.00
2          C4-C5-C6-C7 -9°; C7-C8-C9-C10 -32°   0.02

**Cc1ccc([C@@H]2C=C2B(O)O)cc1**

conformer  shape                                                                       energy above the lowest (kcal/mol)
1          C4-C5-C6-C7 28°; C7-C8-B9-O10 53°; C8-B9-O10-H21 -180°; C8-B9-O11-H22 1°    0.00
2          C4-C5-C6-C7 29°; C7-C8-B9-O10 56°; C8-B9-O10-H21 1°; C8-B9-O11-H22 0°       1.10
3          C4-C5-C6-C7 -156°; C7-C8-B9-O10 -7°; C8-B9-O10-H21 -1°; C8-B9-O11-H22 180°  1.50
4          C4-C5-C6-C7 28°; C7-C8-B9-O10 3°; C8-B9-O10-H21 179°; C8-B9-O11-H22 -180°   4.67

**ClCC1=C[C@@H]1c1cccs1**

conformer  shape                                  energy above the lowest (kcal/mol)
1          Cl1-C2-C3-C4 0°; C4-C5-C6-C7 -26°      0.00
2          Cl1-C2-C3-C4 120°; C4-C5-C6-C7 -28°    1.26
3          Cl1-C2-C3-C4 -129°; C4-C5-C6-C7 -126°  1.96
4          Cl1-C2-C3-C4 -130°; C4-C5-C6-C7 -115°  2.02

**Clc1ccc([C@@H]2C=C2c2ccco2)cc1**

conformer  shape                                energy above the lowest (kcal/mol)
1          C4-C5-C6-C7 33°; C7-C8-C9-C10 -175°  0.00
2          C4-C5-C6-C7 122°; C7-C8-C9-C10 -1°   3.38

**FC(F)(F)[C@@H]1C=C1S**

conformer  shape                                 energy above the lowest (kcal/mol)
1          F1-C2-C5-C6 -93°; C6-C7-S8-H11 -177°  0.00
2          F1-C2-C5-C6 -89°; C6-C7-S8-H11 -1°    0.32

**FC(F)(F)OC1=C[C@@H]1C1CCC1**

conformer  shape                                                  energy above the lowest (kcal/mol)
1          F1-C2-O5-C6 -61°; C2-O5-C6-C7 0°; C7-C8-C9-C10 82°     0.00
2          F1-C2-O5-C6 -60°; C2-O5-C6-C7 1°; C7-C8-C9-C10 -42°    0.01
3          F1-C2-O5-C6 -180°; C2-O5-C6-C7 1°; C7-C8-C9-C10 -161°  0.16
4          F1-C2-O5-C6 61°; C2-O5-C6-C7 2°; C7-C8-C9-C10 -148°    0.40
5          F1-C2-O5-C6 -179°; C2-O5-C6-C7 1°; C7-C8-C9-C10 -20°   0.67